## Computed reaction energies (gas phase, 298.15 K, from a machine-learned potential, ±0.03 eV)

reaction,type,heat of reaction (eV),ΔG (eV)
C#CCC(=C)C=C + Cl ⇌ C#CCC(=C)CCCl,addition of hydrogen chloride to the C=C bond,-0.500,-0.047
CCOc1ncns1 + ClCl ⇌ ClCCOc1ncns1 + Cl,chlorination of a saturated carbon,-1.134,-1.107
N#CCOCS + O ⇌ NC(=O)COCS,addition of water to the C≡N bond,-0.919,-0.444
CC(C)CC(O)(O)C(N)=O + O ⇌ CC(C)CC(O)(O)C(=O)O + N,hydrolysis of the C(=O)-N bond,0.226,0.228
COC(=O)c1ccc(C(=O)O)[nH]1 + C ⇌ COC(=O)c1ccc(C)[nH]1 + O=CO,exchange of groups with methane,0.448,0.337
N#Cc1ccncc1Cc1ccccc1 + ClCl ⇌ N#Cc1c(Cl)cncc1Cc1ccccc1 + Cl,chlorination of the aromatic ring,-1.163,-1.131
CS(=O)(=O)CNCCN + C ⇌ CCNCS(C)(=O)=O + CN,exchange of groups with methane,0.264,0.158
FC(F)(F)c1ccncc1Br + O[N+](=O)[O-] ⇌ O=[N+]([O-])c1nccc(C(F)(F)F)c1Br + O,nitration of the aromatic ring with nitric acid,-0.946,-0.894